Enthalpies of isomers, computed (gas phase, 298.15 K)

C10H11NO2S (±0.6 kcal/mol):

isomer: relative enthalpy (kcal/mol)
C=C[C@H](N/C=C\C(=O)O)c1cccs1: 0.0
C=C[C@H](N/C=C\c1cccs1)C(=O)O: 7.3
C=CO[C@H](/C=C/C(N)=O)c1cccs1: 14.2

C4H10NO3P (±0.4 kcal/mol):

CON(C(=O)O)P(C)C: 87.2
CP(C)(=O)CC[N+](=O)[O-]: 92.3
CP(C)N(CO)C(=O)O: 42.7
NC/C=C\CP(=O)(O)O: 0.0
C[C@H](O[N+](=O)[O-])P(C)C: 153.7
CP(C)COC[N+](=O)[O-]: 141.1

C8H14O (±0.19 kcal/mol):

C[C@H]1CCCC[C@H]1C=O: 1.4
C[C@H]1CCCC[C@@H]1C=O: 0.0

C6H6F4O (±0.2 kcal/mol):

O=C[C@H](/C=C\C(F)F)C(F)F: 1.6
O=C[C@H](/C=C/C(F)F)C(F)F: 0.0